# Bonds broken and formed (computed, isolated molecules, 298.15 K, bond dissociation enthalpies in kcal/mol, machine-learned potential, ±0.5 kcal/mol)

FC(F)(F)c1csnn1 + chlorine (ClCl) -> hydrogen chloride (Cl) + FC(F)(F)c1nnsc1Cl
Broken: H-C in FC(F)(F)c1csnn1 120.2, Cl-Cl in chlorine (ClCl) 57.8
Formed: H-Cl in hydrogen chloride (Cl) 103.0, C-Cl in FC(F)(F)c1nnsc1Cl 95.6
ΔH = 178.0 - 198.6 = -20.6 kcal/mol